**Conformers (calculated, gas phase, atoms numbered as in the SMILES, hydrogens last, from a machine-learned potential, ±0.1 kcal/mol)**

**CC(C)(C)[C@H]1CCC=C[C@@H]1CCl**

conformer: shape, ΔE (kcal/mol)
1: C1-C2-C5-C6 -81°; C9-C10-C11-Cl12 167°, 0.00
2: C1-C2-C5-C6 159°; C9-C10-C11-Cl12 59°, 0.95
3: C1-C2-C5-C6 -58°; C9-C10-C11-Cl12 68°, 1.42
4: C1-C2-C5-C6 -78°; C9-C10-C11-Cl12 -67°, 1.97
5: C1-C2-C5-C6 38°; C9-C10-C11-Cl12 -68°, 2.61

**CC(C)(C)N(C(=O)c1nn[nH]n1)C(F)F**

1: C1-C2-N5-C6 -53°; C2-N5-C6-O7 -7°; N5-C6-C8-N9 -37°; C2-N5-C13-F14 -68°, 0.00
2: C1-C2-N5-C6 52°; C2-N5-C6-O7 8°; N5-C6-C8-N9 -141°; C2-N5-C13-F14 -49°, 0.64
3: C1-C2-N5-C6 -142°; C2-N5-C6-O7 161°; N5-C6-C8-N9 -55°; C2-N5-C13-F14 -74°, 2.30
4: C1-C2-N5-C6 27°; C2-N5-C6-O7 -162°; N5-C6-C8-N9 -125°; C2-N5-C13-F14 -45°, 2.94

**CC(=O)C[C@H]1C(=O)NC(=O)[C@@H]1C(C)C**

1: C1-C2-C4-C5 177°; C2-C4-C5-C6 -57°; C9-C11-C12-C13 177°, 0.00
2: C1-C2-C4-C5 176°; C2-C4-C5-C6 -56°; C9-C11-C12-C13 76°, 0.68
3: C1-C2-C4-C5 179°; C2-C4-C5-C6 173°; C9-C11-C12-C13 73°, 0.80
4: C1-C2-C4-C5 -133°; C2-C4-C5-C6 76°; C9-C11-C12-C13 -58°, 1.40

**COC(=O)N1C[C@](N)(OC)[C@H]1C(F)(F)F**

1: C1-O2-C3-O4 -1°; O2-C3-N5-C6 155°; C6-C7-N8-H21 165°; C6-C7-O9-C10 72°; C7-C11-C12-F13 173°, 0.00
2: C1-O2-C3-O4 2°; O2-C3-N5-C6 -31°; C6-C7-N8-H21 166°; C6-C7-O9-C10 72°; C7-C11-C12-F13 -68°, 0.39
3: C1-O2-C3-O4 -2°; O2-C3-N5-C6 153°; C6-C7-N8-H21 53°; C6-C7-O9-C10 -168°; C7-C11-C12-F13 -72°, 1.52
4: C1-O2-C3-O4 -2°; O2-C3-N5-C6 155°; C6-C7-N8-H21 -59°; C6-C7-O9-C10 74°; C7-C11-C12-F13 61°, 1.79
5: C1-O2-C3-O4 2°; O2-C3-N5-C6 -31°; C6-C7-N8-H21 -61°; C6-C7-O9-C10 75°; C7-C11-C12-F13 -179°, 2.31

**NN(CCO)c1nc(NO)nc2[nH]c([N+](=O)[O-])nc12**

1: H20-N1-N2-C3 -175°; N1-N2-C3-C4 -93°; N2-C3-C4-O5 58°; C3-C4-O5-H26 -174°; N1-N2-C6-N7 -1°; hydrogen bond N1-H···N7 2.11 Å; hydrogen bond O10-H···N11 1.94 Å, 0.00
2: H20-N1-N2-C3 -161°; N1-N2-C3-C4 69°; N2-C3-C4-O5 -70°; C3-C4-O5-H26 43°; N1-N2-C6-N7 9°; hydrogen bond N1-H···N7 2.05 Å; hydrogen bond O10-H···N11 1.95 Å, 0.10
3: H20-N1-N2-C3 137°; N1-N2-C3-C4 -56°; N2-C3-C4-O5 75°; C3-C4-O5-H26 -48°; N1-N2-C6-N7 -176°; hydrogen bond O10-H···N11 1.95 Å, 0.77
4: H20-N1-N2-C3 -112°; N1-N2-C3-C4 -44°; N2-C3-C4-O5 77°; C3-C4-O5-H26 -57°; N1-N2-C6-N7 -171°; hydrogen bond O10-H···N7 1.94 Å, 1.24
5: H20-N1-N2-C3 155°; N1-N2-C3-C4 -62°; N2-C3-C4-O5 -55°; C3-C4-O5-H26 86°; N1-N2-C6-N7 -6°; hydrogen bond N1-H···N7 2.05 Å; hydrogen bond O10-H···N11 1.95 Å, 1.67

**O=C1[C@H](CCO)CC[C@H]1CO**

1: C2-C3-C4-C5 -71°; C3-C4-C5-O6 48°; C4-C5-O6-H17 57°; C8-C9-C10-O11 65°; C9-C10-O11-H25 75°, 0.00
2: C2-C3-C4-C5 92°; C3-C4-C5-O6 -48°; C4-C5-O6-H17 -28°; C8-C9-C10-O11 -175°; C9-C10-O11-H25 -52°; hydrogen bond O6-H···O1 1.98 Å; hydrogen bond O11-H···O1 2.12 Å, 0.37
3: C2-C3-C4-C5 173°; C3-C4-C5-O6 -58°; C4-C5-O6-H17 -66°; C8-C9-C10-O11 -176°; C9-C10-O11-H25 -52°; hydrogen bond O11-H···O1 2.08 Å, 0.62
4: C2-C3-C4-C5 178°; C3-C4-C5-O6 -57°; C4-C5-O6-H17 -179°; C8-C9-C10-O11 -177°; C9-C10-O11-H25 -52°; hydrogen bond O11-H···O1 2.07 Å, 0.72
5: C2-C3-C4-C5 71°; C3-C4-C5-O6 -80°; C4-C5-O6-H17 51°; C8-C9-C10-O11 55°; C9-C10-O11-H25 161°; hydrogen bond O6-H···O1 1.86 Å, 0.77